**Calculated bonds broken and formed (gas phase, 298.15 K, bond dissociation enthalpies in kcal/mol, machine-learned potential, ±0.5 kcal/mol)**

NC(=O)Oc1nnon1 + hydrogen bromide (Br) → Brc1nnon1 + NC(=O)O; broken C-O in NC(=O)Oc1nnon1 107.1, Br-H in hydrogen bromide (Br) 87.2; formed C-Br in Brc1nnon1 85.9, O-H in NC(=O)O 109.9; ΔH 194.3 - 195.8 = -1.5 kcal/mol